Reaction enthalpies from bond strengths, computed (gas phase, 298.15 K, bond dissociation enthalpies in kJ/mol, ±2 kJ/mol)

COC(=O)N1CCC(C(C)C)C1 + ammonia (N) -> CON + CC(C)C1CCN(C=O)C1; broken O-C in COC(=O)N1CCC(C(C)C)C1 414, N-H in ammonia (N) 449; formed O-N in CON 231, C-H in CC(C)C1CCN(C=O)C1 393; ΔH 863 - 624 = 239 kJ/mol

COC(=O)N1CCC(C(N)=O)C1 + hydrogen fluoride (F) -> fluoromethane (CF) + NC(=O)C1CCN(C(=O)O)C1; broken C-O in COC(=O)N1CCC(C(N)=O)C1 361, F-H in hydrogen fluoride (F) 570; formed C-F in fluoromethane (CF) 461, O-H in NC(=O)C1CCN(C(=O)O)C1 456; ΔH 931 - 917 = 14 kJ/mol

COC(=O)N1CCC(S(C)(=O)=O)C1 + ammonia (N) -> COC(N)=O + CS(=O)(=O)C1CCNC1; broken C-N in COC(=O)N1CCC(S(C)(=O)=O)C1 400, N-H in ammonia (N) 449; formed C-N in COC(N)=O 436, N-H in CS(=O)(=O)C1CCNC1 391; ΔH 849 - 827 = 22 kJ/mol